## Bond lengths and angles of FC(F)CO/C=C/c1ccccc1, calculated (gas phase, atoms numbered as in the SMILES, hydrogens last)

bond: length (Å)
- F1-C2: 1.358
- C2-F3: 1.352
- C2-C4: 1.505
- C4-O5: 1.408
- O5-C6: 1.357
- C6=C7: 1.338
- C7-C8: 1.469
- C8:C9: 1.398
- C9:C10: 1.389
- C10:C11: 1.390
- C11:C12: 1.391
- C12:C13: 1.388
- C13:C8: 1.399

angle: value (degrees)
- F1-C2-F3: 107.5
- F1-C2-C4: 108.2
- F3-C2-C4: 110.4
- C2-C4-O5: 106.9
- C4-O5-C6: 116.0
- O5-C6-C7: 127.1
- C6-C7-C8: 123.1
- C7-C8-C9: 119.2
- C7-C8-C13: 122.6
- C9-C8-C13: 118.3
- C8-C9-C10: 121.0
- C9-C10-C11: 120.1
- C10-C11-C12: 119.4
- C11-C12-C13: 120.4